**Calculated proton affinities (gas phase, 298.15 K, machine-learned potential, ±2 kJ/mol)**

**O=C(O)COC(F)(F)F**

ion formed             atom  proton affinity (kJ/mol)
OC(=[OH+])COC(F)(F)F   O     770.4
O=C([OH2+])COC(F)(F)F  O     685.3

**O=C(O)Cc1ccncc1**

ion formed           atom  proton affinity (kJ/mol)
O=C(O)Cc1cc[nH+]cc1  N     944.2
OC(=[OH+])Cc1ccncc1  O     804.2